**Conformers of C=C(C)CSSCC(=O)OC, calculated (gas phase, atoms numbered as in the SMILES, hydrogens last, ±0.1 kcal/mol)**

| conformer | shape | ΔE (kcal/mol) |
| --- | --- | --- |
| 1 | C1-C2-C4-S5 113°; C2-C4-S5-S6 -66°; C4-S5-S6-C7 89°; S5-S6-C7-C8 54°; S6-C7-C8-O9 -112° | 0.00 |
| 2 | C1-C2-C4-S5 107°; C2-C4-S5-S6 -63°; C4-S5-S6-C7 -95°; S5-S6-C7-C8 71°; S6-C7-C8-O9 17° | 0.71 |
| 3 | C1-C2-C4-S5 113°; C2-C4-S5-S6 -67°; C4-S5-S6-C7 89°; S5-S6-C7-C8 65°; S6-C7-C8-O9 74° | 0.78 |
| 4 | C1-C2-C4-S5 104°; C2-C4-S5-S6 160°; C4-S5-S6-C7 87°; S5-S6-C7-C8 -80°; S6-C7-C8-O9 91° | 1.48 |
| 5 | C1-C2-C4-S5 109°; C2-C4-S5-S6 -68°; C4-S5-S6-C7 92°; S5-S6-C7-C8 178°; S6-C7-C8-O9 8° | 1.64 |